Conformers, calculated (gas phase, atoms numbered as in the SMILES, hydrogens last, ±0.4 kJ/mol)

O=N[C@H](CC(=O)O)c1ccncc1:

conformer	shape	relative energy (kJ/mol)
1	O1-N2-C3-C4 1°; N2-C3-C4-C5 66°; C3-C4-C5-O6 23°; C4-C5-O7-H17 -178°; N2-C3-C8-C9 -119°	0.0
2	O1-N2-C3-C4 3°; N2-C3-C4-C5 167°; C3-C4-C5-O6 -24°; C4-C5-O7-H17 178°; N2-C3-C8-C9 56°	1.5
3	O1-N2-C3-C4 -141°; N2-C3-C4-C5 69°; C3-C4-C5-O6 6°; C4-C5-O7-H17 -180°; N2-C3-C8-C9 -112°	3.7
4	O1-N2-C3-C4 2°; N2-C3-C4-C5 60°; C3-C4-C5-O6 -153°; C4-C5-O7-H17 179°; N2-C3-C8-C9 62°	5.4
5	O1-N2-C3-C4 -118°; N2-C3-C4-C5 -174°; C3-C4-C5-O6 131°; C4-C5-O7-H17 -180°; N2-C3-C8-C9 -119°	6.9

N#C/C=C/C=C/OC(F)(F)F:

conformer	shape	relative energy (kJ/mol)
1	C3-C4-C5-C6 180°; C5-C6-O7-C8 -180°; C6-O7-C8-F9 60°	0.0
2	C3-C4-C5-C6 180°; C5-C6-O7-C8 0°; C6-O7-C8-F9 -61°	4.9
3	C3-C4-C5-C6 -34°; C5-C6-O7-C8 173°; C6-O7-C8-F9 -179°	13.3
4	C3-C4-C5-C6 37°; C5-C6-O7-C8 5°; C6-O7-C8-F9 -63°	18.6

15
N#C/C=C/C=C/OC(F)(F)F conformer 1, 0.0 kJ/mol
N 2.24 -4.06 -1.89
C 2.01 -3.19 -1.15
C 1.74 -2.13 -0.24
C 0.76 -1.24 -0.47
C 0.46 -0.15 0.43
C -0.53 0.71 0.15
O -0.80 1.74 1.02
C -1.82 2.56 0.66
F -2.96 1.89 0.54
F -1.94 3.47 1.59
F -1.59 3.16 -0.51
H 2.36 -2.07 0.64
H 0.17 -1.33 -1.37
H 1.03 -0.02 1.33
H -1.14 0.66 -0.74

15
N#C/C=C/C=C/OC(F)(F)F conformer 2, 4.9 kJ/mol
N -2.26 4.32 -0.01
C -1.63 3.38 -0.23
C -0.85 2.22 -0.52
C -0.81 1.16 0.31
C -0.02 -0.02 0.04
C -0.02 -1.03 0.91
O 0.66 -2.22 0.82
C 1.46 -2.47 -0.24
F 0.78 -2.46 -1.39
F 1.97 -3.67 -0.07
F 2.44 -1.59 -0.34
H -0.29 2.23 -1.44
H -1.39 1.19 1.22
H 0.56 -0.05 -0.88
H -0.60 -1.01 1.82

15
N#C/C=C/C=C/OC(F)(F)F conformer 3, 13.3 kJ/mol
N 2.14 -0.31 4.26
C 1.73 -0.33 3.18
C 1.24 -0.34 1.84
C 0.13 -1.02 1.50
C -0.45 -1.04 0.17
C -0.40 0.02 -0.64
O -0.94 -0.08 -1.91
C -0.98 1.07 -2.62
F -1.53 0.80 -3.78
F 0.24 1.56 -2.82
F -1.69 2.01 -2.01
H 1.82 0.20 1.10
H -0.37 -1.60 2.27
H -0.97 -1.93 -0.16
H 0.03 0.97 -0.38

15
N#C/C=C/C=C/OC(F)(F)F conformer 4, 18.6 kJ/mol
N -1.08 -0.20 -4.70
C -0.98 -0.12 -3.54
C -0.88 -0.02 -2.12
C 0.31 0.12 -1.51
C 0.48 0.17 -0.06
C -0.27 -0.59 0.74
O -0.25 -0.65 2.12
C 0.55 0.19 2.82
F 1.84 0.00 2.55
F 0.36 -0.06 4.10
F 0.27 1.47 2.58
H -1.81 -0.05 -1.57
H 1.20 0.21 -2.11
H 1.26 0.80 0.33
H -1.01 -1.29 0.38

N#C/C=C/C=C\OC(F)(F)F:

conformer	shape	relative energy (kJ/mol)
1	C3-C4-C5-C6 180°; C5-C6-O7-C8 -180°; C6-O7-C8-F9 -180°	0.0
2	C3-C4-C5-C6 2°; C5-C6-O7-C8 180°; C6-O7-C8-F9 -180°	8.6
3	C3-C4-C5-C6 180°; C5-C6-O7-C8 -1°; C6-O7-C8-F9 -60°	22.6

15
N#C/C=C/C=C\OC(F)(F)F conformer 1, 0.0 kJ/mol
N -1.89 -0.51 -4.29
C -1.87 -0.14 -3.19
C -1.86 0.33 -1.84
C -0.84 0.09 -1.01
C -0.82 0.55 0.36
C 0.18 0.33 1.21
O 1.29 -0.39 0.80
C 2.25 -0.57 1.74
F 3.22 -1.26 1.18
F 1.79 -1.23 2.79
F 2.74 0.59 2.18
H -2.73 0.89 -1.52
H 0.01 -0.48 -1.36
H -1.66 1.12 0.73
H 0.19 0.68 2.23

15
N#C/C=C/C=C\OC(F)(F)F conformer 2, 8.6 kJ/mol
N -0.55 2.49 -3.66
C -0.44 1.81 -2.72
C -0.29 0.98 -1.57
C -1.12 -0.05 -1.36
C -1.10 -0.98 -0.25
C -0.28 -1.00 0.81
O 0.70 -0.05 0.96
C 1.46 -0.16 2.08
F 2.34 0.82 2.06
F 2.11 -1.32 2.12
F 0.73 -0.06 3.18
H 0.51 1.23 -0.90
H -1.90 -0.23 -2.09
H -1.83 -1.77 -0.26
H -0.35 -1.73 1.60

15
N#C/C=C/C=C\OC(F)(F)F conformer 3, 22.6 kJ/mol
N -3.21 0.32 -2.81
C -2.11 0.40 -2.46
C -0.74 0.50 -2.06
C -0.34 0.19 -0.82
C 1.05 0.30 -0.45
C 1.72 0.06 0.69
O 1.34 -0.37 1.94
C 0.06 -0.66 2.25
F -0.75 0.39 2.12
F 0.04 -1.04 3.52
F -0.44 -1.65 1.51
H -0.04 0.84 -2.81
H -1.08 -0.15 -0.11
H 1.71 0.64 -1.23
H 2.79 0.23 0.73

N#C/C=C\C=C/OC(F)(F)F:

conformer	shape	relative energy (kJ/mol)
1	C3-C4-C5-C6 180°; C5-C6-O7-C8 180°; C6-O7-C8-F9 180°	0.0
2	C3-C4-C5-C6 47°; C5-C6-O7-C8 -172°; C6-O7-C8-F9 -180°	19.5
3	C3-C4-C5-C6 180°; C5-C6-O7-C8 -1°; C6-O7-C8-F9 -179°	22.7

15
N#C/C=C\C=C/OC(F)(F)F conformer 1, 0.0 kJ/mol
N -3.85 1.81 -0.72
C -3.32 0.92 -0.20
C -2.66 -0.17 0.44
C -1.32 -0.33 0.38
C -0.44 0.57 -0.33
C 0.89 0.41 -0.38
O 1.48 -0.65 0.25
C 2.83 -0.73 0.14
F 3.23 -1.79 0.80
F 3.21 -0.84 -1.13
F 3.43 0.35 0.64
H -3.28 -0.87 0.98
H -0.88 -1.18 0.88
H -0.86 1.42 -0.84
H 1.55 1.09 -0.91

15
N#C/C=C\C=C/OC(F)(F)F conformer 2, 19.5 kJ/mol
N 0.59 1.30 -2.28
C 1.25 0.68 -1.56
C 2.11 -0.06 -0.69
C 1.87 -0.22 0.62
C 0.72 0.27 1.37
C -0.56 0.15 1.01
O -0.91 -0.51 -0.14
C -2.22 -0.43 -0.50
F -2.38 -1.11 -1.61
F -3.02 -0.94 0.44
F -2.60 0.83 -0.69
H 3.01 -0.46 -1.13
H 2.63 -0.73 1.20
H 0.89 0.71 2.34
H -1.38 0.52 1.61

15
N#C/C=C\C=C/OC(F)(F)F conformer 3, 22.7 kJ/mol
N -0.49 3.91 -1.06
C -0.42 2.79 -1.38
C -0.34 1.42 -1.76
C -0.14 0.43 -0.86
C 0.01 0.68 0.55
C 0.22 -0.12 1.61
O 0.36 -1.48 1.74
C 0.29 -2.34 0.71
F 0.45 -3.55 1.19
F -0.88 -2.29 0.08
F 1.24 -2.12 -0.20
H -0.45 1.20 -2.81
H -0.09 -0.57 -1.25
H -0.05 1.73 0.84
H 0.30 0.31 2.59

N#C/C=C\C=C\OC(F)(F)F:

conformer	shape	relative energy (kJ/mol)
1	C3-C4-C5-C6 -180°; C5-C6-O7-C8 -180°; C6-O7-C8-F9 -60°	0.0
2	C3-C4-C5-C6 180°; C5-C6-O7-C8 0°; C6-O7-C8-F9 -61°	5.1
3	C3-C4-C5-C6 -1°; C5-C6-O7-C8 180°; C6-O7-C8-F9 180°	11.7
4	C3-C4-C5-C6 -19°; C5-C6-O7-C8 -2°; C6-O7-C8-F9 -60°	18.8

15
N#C/C=C\C=C\OC(F)(F)F conformer 1, 0.0 kJ/mol
N -0.29 4.12 0.59
C 0.54 3.32 0.64
C 1.56 2.32 0.69
C 1.30 1.02 0.43
C 0.00 0.50 0.08
C -0.16 -0.80 -0.16
O -1.41 -1.28 -0.49
C -1.48 -2.61 -0.71
F -0.70 -2.99 -1.72
F -2.73 -2.90 -1.01
F -1.12 -3.31 0.36
H 2.56 2.65 0.94
H 2.13 0.32 0.48
H -0.84 1.18 0.01
H 0.63 -1.53 -0.12

15
N#C/C=C\C=C\OC(F)(F)F conformer 2, 5.1 kJ/mol
N 1.41 -0.28 3.27
C 0.66 -0.93 2.69
C -0.28 -1.73 1.96
C -0.67 -1.42 0.71
C -0.20 -0.27 -0.03
C -0.66 -0.06 -1.27
O -0.35 0.96 -2.13
C 0.52 1.93 -1.74
F 0.09 2.59 -0.67
F 1.72 1.44 -1.45
F 0.64 2.77 -2.74
H -0.66 -2.61 2.46
H -1.38 -2.07 0.23
H 0.51 0.40 0.45
H -1.36 -0.72 -1.74

15
N#C/C=C\C=C\OC(F)(F)F conformer 3, 11.7 kJ/mol
N 1.37 -1.66 1.96
C 0.55 -0.89 2.23
C -0.46 0.06 2.54
C -1.09 0.82 1.63
C -0.93 0.87 0.18
C -0.07 0.15 -0.55
O -0.07 0.35 -1.91
C 0.82 -0.40 -2.61
F 0.69 -0.09 -3.88
F 2.07 -0.16 -2.23
F 0.60 -1.70 -2.45
H -0.72 0.16 3.59
H -1.84 1.50 2.02
H -1.56 1.57 -0.35
H 0.63 -0.58 -0.17

15
N#C/C=C\C=C\OC(F)(F)F conformer 4, 18.8 kJ/mol
N 2.24 1.69 -2.01
C 2.16 0.57 -1.70
C 2.07 -0.79 -1.32
C 1.11 -1.30 -0.53
C -0.02 -0.64 0.11
C -0.11 0.68 0.31
O -1.14 1.36 0.91
C -2.25 0.70 1.33
F -2.87 0.06 0.34
F -3.07 1.59 1.84
F -1.97 -0.21 2.27
H 2.85 -1.44 -1.70
H 1.16 -2.37 -0.34
H -0.81 -1.29 0.45
H 0.65 1.39 0.03

NC(=O)n1nnnc1C(=O)O:

conformer	shape	relative energy (kJ/mol)
1	H12-N1-C2-O3 0°; N1-C2-N4-N5 180°; N7-C8-C9-O10 -179°; C8-C9-O11-H14 0°; hydrogen bond N1-H···O10 1.76 Å; hydrogen bond O11-H···N7 2.02 Å	0.0
2	H12-N1-C2-O3 0°; N1-C2-N4-N5 0°; N7-C8-C9-O10 0°; C8-C9-O11-H14 0°; hydrogen bond O11-H···O3 1.63 Å	0.8
3	H12-N1-C2-O3 -1°; N1-C2-N4-N5 0°; N7-C8-C9-O10 -84°; C8-C9-O11-H14 179°	2.7
4	H12-N1-C2-O3 0°; N1-C2-N4-N5 -180°; N7-C8-C9-O10 180°; C8-C9-O11-H14 180°; hydrogen bond N1-H···O10 1.76 Å	14.8

14
NC(=O)n1nnnc1C(=O)O conformer 1, 0.0 kJ/mol
N -1.49 -1.28 0.86
C -0.26 -1.22 1.38
O 0.18 -1.81 2.31
N 0.63 -0.28 0.65
N 1.89 -0.16 1.13
N 2.51 0.68 0.39
N 1.69 1.15 -0.59
C 0.54 0.55 -0.42
C -0.58 0.87 -1.36
O -1.69 0.40 -1.30
O -0.22 1.73 -2.29
H -2.13 -1.90 1.32
H -1.77 -0.73 0.05
H 0.71 1.98 -2.14

14
NC(=O)n1nnnc1C(=O)O conformer 2, 0.8 kJ/mol
N -0.63 -2.36 -0.02
C -0.76 -1.05 -0.20
O -1.75 -0.49 -0.64
N 0.40 -0.31 0.17
N 1.48 -0.98 0.64
N 2.37 -0.10 0.91
N 1.93 1.15 0.63
C 0.70 1.03 0.18
C -0.09 2.25 -0.23
O 0.42 3.33 -0.12
O -1.32 2.08 -0.69
H -1.40 -2.94 -0.27
H 0.23 -2.74 0.34
H -1.57 1.13 -0.71

14
NC(=O)n1nnnc1C(=O)O conformer 3, 2.7 kJ/mol
N 2.11 0.70 -1.21
C 0.81 0.51 -0.97
O -0.13 0.85 -1.64
N 0.58 -0.20 0.26
N 1.57 -0.61 1.08
N 1.00 -1.20 2.07
N -0.36 -1.20 1.93
C -0.59 -0.57 0.80
C -1.94 -0.36 0.18
O -2.48 -1.19 -0.49
O -2.44 0.82 0.53
H 2.37 1.18 -2.05
H 2.81 0.36 -0.57
H -3.30 0.90 0.09

14
NC(=O)n1nnnc1C(=O)O conformer 4, 14.8 kJ/mol
N 1.55 -1.11 0.84
C 1.86 -0.04 0.10
O 2.94 0.39 -0.15
N 0.67 0.66 -0.44
N 0.95 1.75 -1.20
N -0.16 2.24 -1.59
N -1.21 1.53 -1.12
C -0.69 0.55 -0.41
C -1.54 -0.46 0.26
O -1.15 -1.39 0.92
O -2.83 -0.21 0.05
H 2.33 -1.61 1.23
H 0.60 -1.41 1.01
H -3.32 -0.90 0.51